**Proton affinities, calculated (gas phase, 298.15 K, ±2 kJ/mol)**

NC(=O)c1ccc(S)[nH]1

ion formed	atom	proton affinity (kJ/mol)
NC(=[OH+])c1ccc(S)[nH]1	O	887
NC(=O)c1ccc([SH2+])[nH]1	S	768

NCc1ccc(-c2ccccc2)[nH]1

ion formed	atom	proton affinity (kJ/mol)
[NH3+]Cc1ccc(-c2ccccc2)[nH]1	N	919

NCc1ccc(Br)[nH]1

ion formed	atom	proton affinity (kJ/mol)
[NH3+]Cc1ccc(Br)[nH]1	N	902

NCc1ccc(C(F)(F)F)[nH]1

ion formed	atom	proton affinity (kJ/mol)
[NH3+]Cc1ccc(C(F)(F)F)[nH]1	N	884